Reaction enthalpies from bond strengths (calculated, gas phase, 298.15 K, bond dissociation enthalpies in kJ/mol, ±2 kJ/mol)

ClC1CC1C1CC1 + BrBr -> BrC1CC1 + ClC1CC1Br
Broken: C-C in ClC1CC1C1CC1 447.8, Br-Br in BrBr 192.5
Formed: C-Br in BrC1CC1 324.3, C-Br in ClC1CC1Br 318.1
ΔH = 640.3 - 642.4 = -2.1 kJ/mol